## Calculated enthalpies of isomers (isolated molecules, 298.15 K)

### C10H13NOS (±0.6 kcal/mol)

{"isomer": "CS[C@@H](C)NC(=O)c1ccccc1", "delta_h_relative_to_the_lowest_isomer_listed_kcal_per_mol": 0.0}
{"isomer": "O=CN(CS)CCc1ccccc1", "delta_h_relative_to_the_lowest_isomer_listed_kcal_per_mol": 9.2}

### C12H20S (±0.6 kcal/mol)

{"isomer": "C=C[C@@H](S/C=C/C(C)(C)C)C(=C)C", "delta_h_relative_to_the_lowest_isomer_listed_kcal_per_mol": 0.0}
{"isomer": "C=C[C@@H](S/C=C\\C1CCC1)C(C)C", "delta_h_relative_to_the_lowest_isomer_listed_kcal_per_mol": 8.2}

### C9H10N2O7S (±0.8 kcal/mol)

{"isomer": "NS(=O)(=O)c1cc(CO)c(O)c(C(=O)O)c1/C=N/O", "delta_h_relative_to_the_lowest_isomer_listed_kcal_per_mol": 0.0}
{"isomer": "COc1noc(OC#CC(=O)CS(N)(=O)=O)c1CO", "delta_h_relative_to_the_lowest_isomer_listed_kcal_per_mol": 86.9}

### C3H4ClNO2 (±0.17 kcal/mol)

{"isomer": "O=[N+]([O-])/C=C/CCl", "delta_h_relative_to_the_lowest_isomer_listed_kcal_per_mol": 0.0}
{"isomer": "O=[N+]([O-])/C=C\\CCl", "delta_h_relative_to_the_lowest_isomer_listed_kcal_per_mol": 1.7}